Reaction enthalpies from bond strengths, calculated (isolated molecules, 298.15 K, bond dissociation enthalpies in kcal/mol, ±0.6 kcal/mol)

CC(=O)OCC(=O)NCC(C)C + OO → CC(C)CNC(=O)O + CC(=O)OCO
Broken: C-C in CC(=O)OCC(=O)NCC(C)C 86.3, O-O in OO 50.1
Formed: C-O in CC(C)CNC(=O)O 109.3, C-O in CC(=O)OCO 100.7
ΔH = 136.4 - 210.0 = -73.6 kcal/mol